Distorted molecules, computed positions (pm) and forces (nN, ±0.014). Atoms in the order of the SMILES, hydrogens last

O=C(O)[C@@H](Cc1cccs1)C(F)(F)F

Energy above the relaxed shape: 54 zJ

atom x y z Fx Fy Fz
O1 168.8 -60.5 149.7 4.817 -2.470 -0.597
C2 70.6 -0.9 164.8 -5.002 4.389 1.961
O3 58.4 117.8 235.1 -0.670 -1.776 -1.406
C4 -65.0 -42.4 112.5 -0.202 -0.735 -0.906
C5 -47.3 -103.0 -28.3 -2.698 0.011 -0.452
C6 -7.4 -1.2 -129.1 -1.718 0.747 0.540
C7 115.8 32.8 -167.9 3.765 0.280 -0.991
C8 122.0 142.5 -259.8 -2.209 0.048 0.565
C9 -0.4 198.1 -285.9 -0.353 -3.374 2.565
S10 -123.3 107.5 -197.2 0.422 0.787 -0.898
C11 -125.2 -145.8 205.6 -2.108 1.364 0.890
F12 -254.0 -175.5 168.2 2.060 0.128 0.386
F13 -55.4 -257.7 209.4 -0.241 -0.170 0.298
F14 -134.6 -93.8 331.5 0.312 -1.126 -1.293
H15 145.1 140.6 266.7 1.203 0.263 0.450
H16 -133.6 42.3 111.2 0.199 -0.078 0.013
H17 -146.3 -147.3 -59.5 1.675 0.376 0.589
H18 27.9 -179.6 -25.5 0.358 -0.687 0.152
H19 207.8 -17.5 -133.9 -1.075 0.240 -0.233
H20 209.3 179.8 -304.5 1.740 0.448 -0.588
H21 -30.2 275.7 -349.7 -0.274 1.340 -1.045

CC(=O)CCOC(=S)Cc1ccc(Cl)cc1

Energy above the relaxed shape: 61 zJ

atom x y z Fx Fy Fz
C1 -63.7 -34.4 251.1 -0.037 0.014 0.021
C2 26.9 77.3 207.5 -0.117 0.039 -0.057
O3 147.1 72.6 220.6 0.114 0.031 0.008
C4 -41.3 197.9 145.0 -0.178 -0.062 -0.009
C5 50.7 275.7 53.8 -8.674 -2.270 -4.633
O6 90.5 191.8 -56.2 -0.064 -0.022 -0.098
C7 7.0 172.7 -157.6 -0.007 -0.020 -0.016
S8 -133.0 251.9 -185.2 0.005 -0.005 0.001
C9 57.8 58.6 -242.1 0.034 0.007 -0.037
C10 33.1 -70.5 -167.6 0.034 -0.010 0.065
C11 -86.6 -139.8 -185.1 -0.014 0.023 -0.027
C12 -113.7 -254.9 -112.2 0.006 -0.042 0.010
C13 -19.7 -300.5 -20.7 -0.043 -0.012 -0.013
Cl14 -53.3 -443.1 71.8 0.004 0.007 -0.001
C15 100.0 -233.0 -1.0 0.044 0.015 0.030
C16 125.6 -117.9 -74.5 -0.048 -0.012 -0.052
H17 -149.4 4.8 305.9 0.018 -0.004 -0.010
H18 -102.2 -84.4 161.9 -0.004 0.003 -0.005
H19 -9.2 -106.0 311.8 0.016 -0.011 -0.003
H20 -131.1 166.9 91.6 -0.004 0.008 0.029
H21 -74.5 262.6 226.7 -0.005 -0.010 -0.006
H22 132.6 297.0 97.9 9.058 2.355 4.849
H23 2.5 365.2 15.2 -0.126 -0.035 -0.056
H24 164.7 72.3 -258.8 -0.024 -0.001 0.009
H25 5.7 59.1 -337.3 0.002 -0.004 0.002
H26 -159.6 -102.8 -255.9 -0.004 -0.007 0.003
H27 -206.2 -309.0 -125.9 0.011 0.015 0.002
H28 171.2 -269.3 71.6 -0.010 0.005 -0.020
H29 217.5 -63.6 -57.8 0.015 0.005 0.008

COC[C@@H]1C[C@H]1Oc1ccccc1

Energy above the relaxed shape: 80 zJ

atom x y z Fx Fy Fz
C1 368.6 -33.9 26.1 2.593 -1.055 -0.917
O2 242.8 -2.1 -15.2 -3.368 1.822 -0.326
C3 215.1 137.3 -3.0 -0.438 -0.343 3.053
C4 73.9 167.0 -36.8 -2.349 -0.483 -1.811
C5 -1.0 285.4 21.8 5.267 1.019 4.653
C6 -38.0 150.2 64.6 0.564 -0.978 0.647
O7 -165.1 113.3 20.5 0.177 -1.565 0.043
C8 -184.5 -22.7 3.6 0.449 -1.545 -0.819
C9 -80.7 -120.9 10.8 -3.705 0.669 -0.740
C10 -116.8 -255.6 -16.2 2.864 1.978 1.006
C11 -242.3 -292.9 -47.1 -4.510 -0.465 -0.351
C12 -346.3 -195.6 -52.8 1.886 0.399 -0.144
C13 -317.5 -60.7 -32.0 1.479 -0.291 0.750
H14 378.6 -141.0 8.4 0.339 0.087 0.215
H15 388.3 -13.7 131.3 -0.078 0.337 0.240
H16 442.2 18.1 -38.1 0.094 -0.229 0.734
H17 230.2 170.4 103.9 0.180 -0.579 -1.185
H18 282.6 194.8 -62.9 0.946 0.538 -0.939
H19 43.5 142.1 -139.0 0.210 0.018 0.566
H20 -69.0 341.1 -32.9 -1.653 1.217 -1.778
H21 61.7 345.9 98.0 -2.022 -1.470 -2.158
H22 -9.8 109.8 163.8 -0.420 0.664 -0.921
H23 20.7 -94.6 29.3 0.816 0.251 0.254
H24 -38.6 -328.6 -9.5 0.394 -0.459 -0.057
H25 -272.1 -397.9 -62.5 0.724 0.965 0.036
H26 -445.3 -226.7 -79.2 -0.554 -0.043 -0.034
H27 -391.8 18.4 -38.4 0.118 -0.460 -0.017

CO[C@@H]1C(=O)NC(=O)[C@@H]1CC#N

Energy above the relaxed shape: 856 zJ

atom x y z Fx Fy Fz
C1 -195.6 40.0 -149.7 9.286 10.373 -15.388
O2 -99.9 71.7 -64.6 7.548 -2.375 4.706
C3 -25.8 -56.7 -12.2 -3.787 1.524 -14.011
C4 -115.7 -96.0 86.8 -11.472 -4.673 8.288
O5 -240.0 -146.8 86.3 10.605 3.926 -1.042
N6 -54.3 -60.2 208.2 -7.255 -0.598 5.101
C7 58.7 11.1 195.5 1.608 -6.159 -6.386
O8 130.0 48.6 278.5 3.218 3.748 4.287
C9 108.2 -29.7 29.0 -3.216 -3.400 10.980
C10 185.3 82.6 -8.6 0.586 3.020 -3.797
C11 223.1 47.5 -140.2 2.883 1.441 -11.541
N12 250.6 39.8 -256.8 -1.470 -0.375 6.488
H13 -270.1 7.6 -112.1 -15.629 -6.477 7.896
H14 -214.5 146.6 -202.9 -0.522 -3.469 1.963
H15 -176.5 -18.7 -244.0 1.322 -0.116 1.777
H16 -33.1 -128.2 -105.1 0.321 1.869 2.547
H17 -114.3 -61.6 306.7 3.279 0.030 -5.688
H18 147.6 -137.1 30.1 1.057 2.945 0.621
H19 278.3 98.3 36.3 1.717 -0.085 2.878
H20 132.8 180.0 -12.7 -0.079 -1.151 0.323

C=C[C@H]1CC[C@@H](CC#N)CC1

Energy above the relaxed shape: 189 zJ

atom x y z Fx Fy Fz
C1 -50.4 162.6 302.2 2.345 1.281 -0.238
C2 -36.8 93.5 192.5 -1.483 -2.957 -3.769
C3 64.0 124.0 84.5 -1.980 -2.160 -1.548
C4 157.4 4.9 59.3 4.400 3.040 1.801
C5 96.7 -110.6 3.0 -3.985 -5.061 -6.698
C6 21.4 -78.8 -136.9 -0.243 3.180 3.134
C7 -46.5 -192.2 -207.1 0.603 -3.403 6.361
C8 -157.3 -243.8 -118.4 0.331 -1.074 0.446
N9 -235.8 -286.4 -43.3 1.063 0.855 -1.260
C10 -76.2 43.4 -111.4 1.904 0.001 -4.388
C11 -3.8 162.6 -47.8 -2.468 -1.790 0.726
H12 17.2 242.3 323.7 0.576 0.872 0.079
H13 -112.8 135.7 378.3 -2.914 -0.939 2.625
H14 -108.8 8.6 167.1 1.657 1.783 1.045
H15 117.6 208.7 111.0 2.166 2.308 1.458
H16 205.9 -26.8 153.6 -0.147 0.714 -0.372
H17 240.5 35.6 -9.1 -0.776 0.198 0.888
H18 16.4 -149.0 60.2 -1.203 -0.775 1.863
H19 160.2 -200.1 -19.5 0.065 1.531 0.754
H20 95.4 -43.9 -203.1 1.865 0.876 -1.521
H21 25.7 -273.6 -225.8 -0.739 0.265 0.109
H22 -92.4 -166.5 -293.0 -1.895 1.836 -4.905
H23 -126.3 73.5 -210.5 1.456 -0.466 1.882
H24 -156.1 8.8 -55.3 -2.443 -0.944 2.359
H25 63.9 198.7 -119.7 2.185 0.709 -1.207
H26 -74.1 244.0 -32.9 -0.342 0.124 0.377

N#Cc1ccc(COCc2cccs2)cc1

Energy above the relaxed shape: 58 zJ

atom x y z Fx Fy Fz
N1 363.9 -76.1 -448.7 -2.238 0.292 1.875
C2 271.5 -63.8 -377.0 3.345 -0.529 -2.917
C3 157.9 -47.4 -295.4 -0.746 -0.472 1.873
C4 77.1 64.8 -310.0 -2.880 -1.956 3.438
C5 -35.1 78.2 -223.8 1.509 -0.314 -0.646
C6 -59.1 -18.7 -123.3 -2.058 3.073 -1.520
C7 -180.4 1.1 -35.6 2.729 0.936 1.646
O8 -188.8 133.9 15.0 -0.525 0.027 0.124
C9 -82.3 170.5 99.7 1.876 -1.866 -0.823
C10 -59.5 78.1 214.9 -1.987 -0.227 1.010
C11 46.9 -0.2 247.5 0.753 0.483 -1.197
C12 32.0 -75.6 364.0 -1.801 0.577 2.062
C13 -88.7 -49.6 426.3 0.403 -0.951 -0.762
S14 -185.6 53.1 332.1 0.125 0.930 -0.271
C15 22.3 -127.0 -110.5 1.164 -0.266 -0.596
C16 130.7 -141.4 -194.1 1.786 -1.326 -0.915
H17 95.8 132.1 -385.9 0.545 2.209 -2.130
H18 -100.9 165.4 -233.4 0.452 -0.781 0.178
H19 -173.4 -69.1 46.8 -0.384 -0.388 0.273
H20 -270.1 -10.6 -87.6 -2.141 -0.674 -1.440
H21 -99.8 269.7 132.1 -0.673 1.488 0.464
H22 11.8 170.8 43.0 -0.024 0.154 -0.029
H23 135.7 0.1 188.5 0.765 -0.101 -0.554
H24 104.3 -139.2 409.1 0.856 -0.556 0.056
H25 -129.8 -93.0 516.1 0.217 -0.033 -0.051
H26 4.2 -200.0 -36.1 -0.311 -0.916 1.079
H27 197.0 -229.5 -183.1 -0.758 1.187 -0.229